Relaxed molecules: computed positions (Å); atoms in the order of the SMILES, hydrogens last

# CN(C[SiH3])C(=O)C[S@@](C)=O

atom  x (Å)   y (Å)   z (Å)
C1    1.974   -0.690  -0.152
N2    0.802   -0.495  0.680
C3    0.990   0.337   1.866
Si4   0.658   2.159   1.488
C5    -0.448  -0.938  0.430
O6    -1.394  -0.670  1.167
C7    -0.699  -1.759  -0.815
S8    -1.027  -0.726  -2.281
C9    -2.402  0.215   -1.619
O10   0.112   0.216   -2.417
H11   2.690   -1.338  0.356
H12   2.443   0.274   -0.343
H13   1.708   -1.102  -1.116
H14   2.012   0.194   2.220
H15   0.309   -0.003  2.644
H16   -0.704  2.319   0.955
H17   0.815   2.948   2.726
H18   1.633   2.635   0.486
H19   -1.593  -2.356  -0.646
H20   0.123   -2.410  -1.103
H21   -3.226  -0.461  -1.398
H22   -2.682  0.910   -2.407
H23   -2.093  0.745   -0.722

Bonds of each atom but hydrogen, with their lengths:
C1: N2 1.450, H11 1.091, H12 1.089, H13 1.082
N2: C1 1.450, C3 1.461, C5 1.350
C3: N2 1.461, Si4 1.890, H14 1.091, H15 1.088
Si4: C3 1.890, H16 1.471, H17 1.476, H18 1.477
C5: N2 1.350, O6 1.229, C7 1.512
O6: C5 1.229
C7: C5 1.512, S8 1.823, H19 1.088, H20 1.087
S8: C7 1.823, C9 1.793, O10 1.484
C9: S8 1.793, H21 1.088, H22 1.087, H23 1.087
O10: S8 1.484

# CC(=O)[C@@H]1CC[C@@H]1Br

atom  x (Å)   y (Å)   z (Å)
C1    1.752   1.433   0.897
C2    1.150   0.127   0.458
O3    1.824   -0.806  0.082
C4    -0.364  0.038   0.516
C5    -0.891  -1.407  0.354
C6    -1.040  -1.160  -1.165
C7    -1.041  0.334   -0.848
Br8   -0.190  1.539   -2.112
H9    1.598   1.550   1.971
H10   2.814   1.445   0.674
H11   1.250   2.262   0.400
H12   -0.739  0.635   1.347
H13   -1.848  -1.542  0.851
H14   -0.193  -2.186  0.646
H15   -0.131  -1.447  -1.688
H16   -1.913  -1.551  -1.681
H17   -2.039  0.735   -0.705

Bonds of each atom but hydrogen, with their lengths:
C1: C2 1.504, H9 1.091, H10 1.085, H11 1.089
C2: C1 1.504, O3 1.211, C4 1.518
O3: C2 1.211
C4: C2 1.518, C5 1.547, C7 1.551, H12 1.090
C5: C4 1.547, C6 1.546, H13 1.087, H14 1.086
C6: C5 1.546, C7 1.527, H15 1.087, H16 1.087
C7: C4 1.551, C6 1.527, Br8 1.943, H17 1.085
Br8: C7 1.943